Conformers, calculated (isolated molecules, atoms numbered as in the SMILES, hydrogens last, from a machine-learned potential, ±0.4 kJ/mol)

O=Cc1cnc(C(=O)O)nc1

conformer: shape | relative energy (kJ/mol)
1: O1-C2-C3-C4 180°; N5-C6-C7-O8 0°; C6-C7-O9-H14 0°; hydrogen bond O9-H···N10 1.99 Å | 0.00
2: O1-C2-C3-C4 179°; N5-C6-C7-O8 0°; C6-C7-O9-H14 -180° | 9.23

15
O=Cc1cnc(C(=O)O)nc1 conformer 1, 0.00 kJ/mol
O -3.5864 -0.4374 -0.3112
C -2.6497 -1.0831 0.0933
C -1.2553 -0.5869 0.0719
C -0.2006 -1.3568 0.5466
N 1.0612 -0.9288 0.5410
C 1.2466 0.2894 0.0483
C 2.6670 0.8276 0.0237
O 3.6078 0.2098 0.4216
O 2.7554 2.0600 -0.4867
N 0.3127 1.1175 -0.4373
C -0.9403 0.6749 -0.4238
H -2.7879 -2.0950 0.5090
H -0.3733 -2.3501 0.9452
H 1.8571 2.3341 -0.7320
H -1.7143 1.3246 -0.8096

15
O=Cc1cnc(C(=O)O)nc1 conformer 2, 9.23 kJ/mol
O -3.0032 -2.1013 -0.8308
C -2.7254 -0.9287 -0.7461
C -1.3814 -0.4351 -0.3764
C -1.1024 0.9236 -0.3125
N 0.1003 1.3909 0.0154
C 1.0220 0.4676 0.2794
C 2.3834 1.0104 0.6494
O 2.6383 2.1804 0.7083
O 3.2655 0.0348 0.9014
N 0.8745 -0.8597 0.2517
C -0.3339 -1.3035 -0.0780
H -3.4782 -0.1473 -0.9451
H -1.8664 1.6607 -0.5322
H 4.0918 0.4816 1.1252
H -0.4848 -2.3744 -0.1095

O=C(C[SiH3])O/N=C/B(O)O

1: O1-C2-C3-Si4 89°; O1-C2-O5-N6 -4°; C2-O5-N6-C7 177°; N6-C7-B8-O9 0°; C7-B8-O9-H17 0° | 0.00
2: O1-C2-C3-Si4 89°; O1-C2-O5-N6 -2°; C2-O5-N6-C7 179°; N6-C7-B8-O9 0°; C7-B8-O9-H17 0° | 12.88
3: O1-C2-C3-Si4 95°; O1-C2-O5-N6 -177°; C2-O5-N6-C7 -180°; N6-C7-B8-O9 4°; C7-B8-O9-H17 1° | 16.96
4: O1-C2-C3-Si4 95°; O1-C2-O5-N6 -180°; C2-O5-N6-C7 178°; N6-C7-B8-O9 0°; C7-B8-O9-H17 180° | 25.91

18
O=C(C[SiH3])O/N=C/B(O)O conformer 1, 0.00 kJ/mol
O -1.7899 -0.5233 -1.1792
C -0.7592 0.0638 -1.3119
C -0.4511 1.1038 -2.3378
Si -0.8940 2.8329 -1.7268
O 0.3407 -0.0938 -0.4953
N 0.0912 -0.9692 0.5782
C 1.1472 -1.1439 1.2753
B 0.9596 -2.1003 2.5117
O -0.2413 -2.6681 2.7735
O 2.0339 -2.3331 3.3034
H 0.6080 1.0886 -2.5905
H -1.0412 0.8893 -3.2265
H -0.5872 3.7913 -2.8037
H -2.3281 2.8891 -1.3989
H -0.0944 3.1559 -0.5320
H 2.0800 -0.6547 1.0050
H -0.9005 -2.4066 2.1229
H 1.8263 -2.9215 4.0328

18
O=C(C[SiH3])O/N=C/B(O)O conformer 2, 12.88 kJ/mol
O -0.8964 -0.7357 1.9072
C 0.1366 -0.7138 1.3113
C 1.2955 -1.6363 1.4980
Si 1.1397 -3.1710 0.4111
O 0.4302 0.1686 0.2897
N -0.6510 1.0153 -0.0139
C -0.3358 1.8363 -0.9403
B -1.4891 2.8324 -1.3667
O -2.6902 2.7774 -0.7569
O -1.3157 3.7589 -2.3433
H 1.3113 -1.9509 2.5397
H 2.2290 -1.1314 1.2540
H 2.2997 -4.0413 0.6739
H -0.1073 -3.8823 0.7367
H 1.1316 -2.7715 -1.0074
H 0.6654 1.8065 -1.3696
H -2.7078 2.0905 -0.0840
H -0.4457 3.7484 -2.7397

18
O=C(C[SiH3])O/N=C/B(O)O conformer 3, 16.96 kJ/mol
O 2.5508 1.7954 -1.1105
C 1.7858 1.0880 -0.5242
C 1.5718 1.0877 0.9527
Si 0.1170 2.1579 1.4993
O 1.0336 0.2252 -1.2990
N 0.0976 -0.5397 -0.5863
C -0.5459 -1.3147 -1.3729
B -1.6508 -2.2251 -0.7024
O -1.9302 -2.1087 0.6143
O -2.3520 -3.1426 -1.4122
H 2.4735 1.5134 1.3899
H 1.4168 0.0817 1.3345
H 0.0999 2.1650 2.9732
H 0.2986 3.5287 0.9930
H -1.1543 1.6089 0.9963
H -0.3058 -1.3024 -2.4354
H -1.3921 -1.4294 1.0268
H -2.1144 -3.1895 -2.3372

18
O=C(C[SiH3])O/N=C/B(O)O conformer 4, 25.91 kJ/mol
O 1.1632 -1.1719 3.0353
C 0.9983 -0.7790 1.9166
C 1.6542 -1.3453 0.7014
Si 0.5792 -2.6306 -0.1634
O 0.0981 0.2526 1.7530
N -0.0645 0.6689 0.4174
C -0.9384 1.5988 0.3538
B -1.2789 2.2049 -1.0523
O -0.6322 1.7267 -2.1458
O -2.2245 3.1845 -1.0481
H 2.5595 -1.8438 1.0432
H 1.8970 -0.5723 -0.0223
H 1.3408 -3.1601 -1.3100
H 0.2807 -3.7258 0.7765
H -0.6801 -2.0334 -0.6378
H -1.4267 1.9411 1.2638
H -0.8831 2.1269 -2.9787
H -2.4426 3.5578 -1.9026

C=C[C@@H](C)O/C=C\S(C)(=O)=O

1: C1-C2-C3-C4 -109°; C2-C3-O5-C6 78°; C3-O5-C6-C7 -162°; C6-C7-S8-C9 -64° | 0.00
2: C1-C2-C3-C4 120°; C2-C3-O5-C6 67°; C3-O5-C6-C7 -166°; C6-C7-S8-C9 -62° | 3.99
3: C1-C2-C3-C4 118°; C2-C3-O5-C6 66°; C3-O5-C6-C7 -154°; C6-C7-S8-C9 -65° | 4.00
4: C1-C2-C3-C4 122°; C2-C3-O5-C6 67°; C3-O5-C6-C7 164°; C6-C7-S8-C9 63° | 4.84

FC(F)CC(=S)OCC1CCC1

1: F1-C2-C4-C5 64°; C2-C4-C5-S6 68°; C4-C5-O7-C8 177°; C5-O7-C8-C9 -177°; O7-C8-C9-C10 69° | 0.00
2: F1-C2-C4-C5 64°; C2-C4-C5-S6 66°; C4-C5-O7-C8 179°; C5-O7-C8-C9 179°; O7-C8-C9-C10 -174° | 0.05
3: F1-C2-C4-C5 63°; C2-C4-C5-S6 71°; C4-C5-O7-C8 175°; C5-O7-C8-C9 -84°; O7-C8-C9-C10 -62° | 0.85
4: F1-C2-C4-C5 -63°; C2-C4-C5-S6 129°; C4-C5-O7-C8 179°; C5-O7-C8-C9 -177°; O7-C8-C9-C10 171° | 2.06
5: F1-C2-C4-C5 -61°; C2-C4-C5-S6 133°; C4-C5-O7-C8 179°; C5-O7-C8-C9 -177°; O7-C8-C9-C10 -53° | 2.54

COC[N@@]1C[C@@H]1N(C)C

1: C1-O2-C3-N4 -69°; O2-C3-N4-C5 -156°; C5-C6-N7-C8 -147° | 0.00
2: C1-O2-C3-N4 -68°; O2-C3-N4-C5 -155°; C5-C6-N7-C8 -23° | 1.08
3: C1-O2-C3-N4 65°; O2-C3-N4-C5 86°; C5-C6-N7-C8 90° | 2.09
4: C1-O2-C3-N4 -65°; O2-C3-N4-C5 105°; C5-C6-N7-C8 93° | 7.84

COC[N@@]1C[C@H]1N(C)C

1: C1-O2-C3-N4 -67°; O2-C3-N4-C5 -165°; C5-C6-N7-C8 -81° | 0.00
2: C1-O2-C3-N4 66°; O2-C3-N4-C5 84°; C5-C6-N7-C8 -81° | 5.80
3: C1-O2-C3-N4 178°; O2-C3-N4-C5 -162°; C5-C6-N7-C8 -79° | 8.97
4: C1-O2-C3-N4 -66°; O2-C3-N4-C5 105°; C5-C6-N7-C8 -78° | 11.79
5: C1-O2-C3-N4 -178°; O2-C3-N4-C5 85°; C5-C6-N7-C8 -81° | 15.09